# Computed proton affinity by substituent (isolated molecules, 298.15 K, ±0.6 kcal/mol)

| substituent | molecule | product | proton affinity (kcal/mol) |
| --- | --- | --- | --- |
| nitro | O=[N+]([O-])c1nccc(O)n1 | O=[N+]([O-])c1nccc(O)[nH+]1 | 197.5 |
| fluoro | Oc1ccnc(F)n1 | Oc1ccnc(F)[nH+]1 | 199.9 |
| trifluoromethyl | Oc1ccnc(C(F)(F)F)n1 | Oc1ccnc(C(F)(F)F)[nH+]1 | 200.4 |
| chloro | Oc1ccnc(Cl)n1 | Oc1ccnc(Cl)[nH+]1 | 204.3 |
| bromo | Oc1ccnc(Br)n1 | Oc1ccnc(Br)[nH+]1 | 205.3 |
| H | Oc1ccncn1 | Oc1ccnc[nH+]1 | 208.6 |
| formyl | O=Cc1nccc(O)n1 | O=Cc1nccc(O)[nH+]1 | 208.8 |
| mercapto | Oc1ccnc(S)n1 | Oc1ccnc(S)[nH+]1 | 209.4 |
| ethynyl | C#Cc1nccc(O)n1 | C#Cc1nccc(O)[nH+]1 | 210.2 |
| methyl | Cc1nccc(O)n1 | Cc1nccc(O)[nH+]1 | 213.7 |
| acetoxy | CC(=O)Oc1nccc(O)n1 | CC(=O)Oc1nccc(O)[nH+]1 | 213.7 |
| vinyl | C=Cc1nccc(O)n1 | C=Cc1nccc(O)[nH+]1 | 214.2 |
| acetyl | CC(=O)c1nccc(O)n1 | CC(=O)c1nccc(O)[nH+]1 | 214.2 |
| cyclopropyl | Oc1ccnc(C2CC2)n1 | Oc1ccnc(C2CC2)[nH+]1 | 214.6 |
| ethyl | CCc1nccc(O)n1 | CCc1nccc(O)[nH+]1 | 214.9 |
| carbamoyl | NC(=O)c1nccc(O)n1 | NC(=O)c1nccc(O)[nH+]1 | 215.4 |
| methoxy | COc1nccc(O)n1 | COc1nccc(O)[nH+]1 | 215.4 |
| isopropyl | CC(C)c1nccc(O)n1 | CC(C)c1nccc(O)[nH+]1 | 216.0 |
| phenyl | Oc1ccnc(-c2ccccc2)n1 | Oc1ccnc(-c2ccccc2)[nH+]1 | 216.1 |
| benzyl | Oc1ccnc(Cc2ccccc2)n1 | Oc1ccnc(Cc2ccccc2)[nH+]1 | 219.6 |